Conformers, calculated (gas phase, atoms numbered as in the SMILES, hydrogens last, ±0.1 kcal/mol):

**COc1nc(F)cnc1CC=O**

conformer	shape	relative energy (kcal/mol)
1	C1-O2-C3-N4 -4°; N8-C9-C10-C11 107°; C9-C10-C11-O12 -2°	0.00
2	C1-O2-C3-N4 1°; N8-C9-C10-C11 -97°; C9-C10-C11-O12 -133°	0.94
3	C1-O2-C3-N4 0°; N8-C9-C10-C11 -21°; C9-C10-C11-O12 135°	1.15

**COc1nc(F)n(C)c1N(C)c1c(/C=N/O)cnnc1NN**

conformer	shape	relative energy (kcal/mol)
1	C1-O2-C3-N4 16°; N7-C9-N10-C11 132°; C9-N10-C12-C13 118°; C12-C13-C14-N15 -170°; C14-N15-O16-H33 180°	0.00
2	C1-O2-C3-N4 16°; N7-C9-N10-C11 129°; C9-N10-C12-C13 129°; C12-C13-C14-N15 173°; C14-N15-O16-H33 179°	0.00
3	C1-O2-C3-N4 -21°; N7-C9-N10-C11 -137°; C9-N10-C12-C13 48°; C12-C13-C14-N15 -157°; C14-N15-O16-H33 -179°	0.21
4	C1-O2-C3-N4 -13°; N7-C9-N10-C11 -105°; C9-N10-C12-C13 -130°; C12-C13-C14-N15 19°; C14-N15-O16-H33 179°	0.69
5	C1-O2-C3-N4 -4°; N7-C9-N10-C11 -91°; C9-N10-C12-C13 104°; C12-C13-C14-N15 151°; C14-N15-O16-H33 180°	1.54

**COc1nc(F)n(C)c1N(C)c1c(/C=N\O)cnnc1NN**

conformer	shape	relative energy (kcal/mol)
1	C1-O2-C3-N4 18°; N7-C9-N10-C11 144°; C9-N10-C12-C13 -29°; C12-C13-C14-N15 -103°; C14-N15-O16-H33 180°	0.00
2	C1-O2-C3-N4 -16°; N7-C9-N10-C11 -134°; C9-N10-C12-C13 -117°; C12-C13-C14-N15 137°; C14-N15-O16-H33 179°	0.00
3	C1-O2-C3-N4 -23°; N7-C9-N10-C11 -133°; C9-N10-C12-C13 -122°; C12-C13-C14-N15 134°; C14-N15-O16-H33 180°	0.26
4	C1-O2-C3-N4 11°; N7-C9-N10-C11 91°; C9-N10-C12-C13 -107°; C12-C13-C14-N15 -131°; C14-N15-O16-H33 -180°	0.44
5	C1-O2-C3-N4 -6°; N7-C9-N10-C11 -139°; C9-N10-C12-C13 -136°; C12-C13-C14-N15 -151°; C14-N15-O16-H33 178°	1.06

**COc1nc(N(C(=O)c2ncc(C=O)o2)C(C)(C)CC#N)c(O)[nH]1**

conformer	shape	relative energy (kcal/mol)
1	C1-O2-C3-N4 -1°; N4-C5-N6-C7 -92°; C5-N6-C7-O8 152°; N6-C7-C9-N10 -46°; C11-C12-C13-O14 0°; hydrogen bond O23-H···N10 1.87 Å	0.00
2	C1-O2-C3-N4 4°; N4-C5-N6-C7 -111°; C5-N6-C7-O8 -169°; N6-C7-C9-N10 46°; C11-C12-C13-O14 1°; hydrogen bond O23-H···N21 1.92 Å	0.53
3	C1-O2-C3-N4 4°; N4-C5-N6-C7 -80°; C5-N6-C7-O8 165°; N6-C7-C9-N10 -177°; C11-C12-C13-O14 -179°; hydrogen bond O23-H···N21 1.99 Å	4.93
4	C1-O2-C3-N4 1°; N4-C5-N6-C7 -85°; C5-N6-C7-O8 156°; N6-C7-C9-N10 124°; C11-C12-C13-O14 -2°	6.05
5	C1-O2-C3-N4 176°; N4-C5-N6-C7 -78°; C5-N6-C7-O8 170°; N6-C7-C9-N10 -45°; C11-C12-C13-O14 -1°; hydrogen bond O23-H···N21 2.04 Å	6.38

**COc1nc(N(C)[C@@H]2CN[C@@H](C#C[C@H]3CCCSC3)NC2)ns1**

conformer	shape	relative energy (kcal/mol)
1	C1-O2-C3-N4 1°; N4-C5-N6-C7 19°; C5-N6-C8-C9 -92°; N6 on C8 equatorial; C12 on C11 equatorial; C13 on C14 equatorial	0.00
2	C1-O2-C3-N4 0°; N4-C5-N6-C7 -176°; C5-N6-C8-C9 76°; N6 on C8 equatorial; C12 on C11 equatorial; C13 on C14 equatorial	0.31
3	C1-O2-C3-N4 -179°; N4-C5-N6-C7 -17°; C5-N6-C8-C9 -155°; N6 on C8 equatorial; C12 on C11 equatorial; C13 on C14 equatorial	1.63
4	C1-O2-C3-N4 -180°; N4-C5-N6-C7 13°; C5-N6-C8-C9 68°; N6 on C8 equatorial; C12 on C11 equatorial; C13 on C14 equatorial	2.69
5	C1-O2-C3-N4 0°; N4-C5-N6-C7 -174°; C5-N6-C8-C9 65°; hydrogen bond N10-H···N4 2.19 Å	3.79

**COc1nc(N(C)c2ccccc2NN)ns1**

conformer	shape	relative energy (kcal/mol)
1	C1-O2-C3-N4 0°; N4-C5-N6-C7 178°; C5-N6-C8-C9 48°; C12-C13-N14-N15 -24°; C13-N14-N15-H29 -34°	0.00
2	C1-O2-C3-N4 1°; N4-C5-N6-C7 172°; C5-N6-C8-C9 91°; C12-C13-N14-N15 28°; C13-N14-N15-H29 -84°	1.12
3	C1-O2-C3-N4 0°; N4-C5-N6-C7 176°; C5-N6-C8-C9 -109°; C12-C13-N14-N15 23°; C13-N14-N15-H29 -83°	1.34
4	C1-O2-C3-N4 1°; N4-C5-N6-C7 14°; C5-N6-C8-C9 -54°; C12-C13-N14-N15 25°; C13-N14-N15-H29 -83°	1.51
5	C1-O2-C3-N4 0°; N4-C5-N6-C7 -8°; C5-N6-C8-C9 115°; C12-C13-N14-N15 -13°; C13-N14-N15-H29 151°; hydrogen bond N14-H···N16 2.09 Å	1.52